## Enthalpies of isomers (computed, isolated molecules, 298.15 K, ±0.9 kJ/mol)

### C8H11N

isomer	enthalpy above the lowest of these (kJ/mol)
C=C[C@@H]1C=C[C@H](N)C=C1	1
C=C[C@@H]1C=C[C@@H](N)C=C1	0

### C8H13NO3S

isomer	enthalpy above the lowest of these (kJ/mol)
C=C[C@H]1[C@H]2COC[C@@H]2[C@@H]1S(N)(=O)=O	104
C=C[C@H]1[C@@H]2COC[C@H]2[C@H]1S(N)(=O)=O	101
C=C[C@H]1[C@H]2COC[C@@H]2[C@H]1S(N)(=O)=O	97
C=C[C@H]1[C@H]2COC[C@H]2[C@H]1S(N)(=O)=O	0

### C7H9BO4

isomer	enthalpy above the lowest of these (kJ/mol)
OB(O)/C=C/[C@H](O)c1ccco1	3
OB(O)/C=C\[C@H](O)c1ccco1	0

### C10H14N4O3S

isomer	enthalpy above the lowest of these (kJ/mol)
NN[C@H]1CC[C@@H](/N=C/OC(=O)c2cnoc2)SC1	5
NN[C@H]1CC[C@H](/N=C/OC(=O)c2cnoc2)SC1	4
NN[C@H]1CC[C@H](/N=C\OC(=O)c2cnoc2)SC1	0
NN[C@H]1CC[C@@H](/N=C\OC(=O)c2cnoc2)SC1	0

### C10H14O

isomer	enthalpy above the lowest of these (kJ/mol)
C=C(C)C(=C)/C=C\CC(C)=O	0
C=C(C)C(=C)/C=C/CC(C)=O	0

### C6H8BrN

isomer	enthalpy above the lowest of these (kJ/mol)
N#C[C@H]1CC[C@@H](Br)C1	5
N#C[C@H]1CC[C@H](Br)C1	0